# Enthalpies of isomers of C11H15N, calculated (gas phase, 298.15 K, machine-learned potential, ±0.2 kcal/mol)

isomer: enthalpy above the lowest of these (kcal/mol)
CC(C)(C)/C=C/c1ccncc1: 0.0
CC(C)(C)/C=C\c1ccncc1: 5.9